**Bond dissociation enthalpy by substituent, computed (gas phase, 298.15 K, from a machine-learned potential, ±1.9 kJ/mol)**

substituent: molecule | product | bond dissociation enthalpy (kJ/mol)
- methylsulfonyl: C=CCC(=O)NCS(C)(=O)=O | C=CCC([NH])=O + [CH2]S(C)(=O)=O | 421
- phenyl: C=CCC(=O)NCc1ccccc1 | C=CCC([NH])=O + [CH2]c1ccccc1 | 356
- acetyl: C=CCC(=O)NCC(C)=O | C=CCC([NH])=O + [CH2]C(C)=O | 387
- methoxy: C=CCC(=O)NCOC | C=CCC([NH])=O + [CH2]OC | 409
- methoxycarbonyl: C=CCC(=O)NCC(=O)OC | C=CCC([NH])=O + [CH2]C(=O)OC | 390
- fluoro: C=CCC(=O)NCF | C=CCC([NH])=O + [CH2]F | 428
- carboxy: C=CCC(=O)NCC(=O)O | C=CCC([NH])=O + [CH2]C(=O)O | 388
- amino: C=CCC(=O)NCN | C=CCC([NH])=O + [CH2]N | 393

- bromo: O=Cc1cc(Br)n[nH]1 | O=Cc1[c]c(Br)n[nH]1 + [H] | 511
- chloro: O=Cc1cc(Cl)n[nH]1 | O=Cc1[c]c(Cl)n[nH]1 + [H] | 512
- cyclopropyl: O=Cc1cc(C2CC2)n[nH]1 | O=Cc1[c]c(C2CC2)n[nH]1 + [H] | 505
- methylthio: CSc1cc(C=O)[nH]n1 | CSc1[c]c(C=O)[nH]n1 + [H] | 508
- methylsulfonyl: CS(=O)(=O)c1cc(C=O)[nH]n1 | CS(=O)(=O)c1[c]c(C=O)[nH]n1 + [H] | 516
- isopropyl: CC(C)c1cc(C=O)[nH]n1 | CC(C)c1[c]c(C=O)[nH]n1 + [H] | 504
- vinyl: C=Cc1cc(C=O)[nH]n1 | C=Cc1[c]c(C=O)[nH]n1 + [H] | 505
- hydroxymethyl: O=Cc1cc(CO)n[nH]1 | O=Cc1[c]c(CO)n[nH]1 + [H] | 506

- ethyl: CCCC(O)CCC | CCCC([O])CCC + [H] | 443
- cyclopropyl: CCCC(O)CC1CC1 | CCCC([O])CC1CC1 + [H] | 448
- bromo: CCCC(O)CBr | CCCC([O])CBr + [H] | 451
- acetamido: CCCC(O)CNC(C)=O | CCCC([O])CNC(C)=O + [H] | 444
- cyano: CCCC(O)CC#N | CCCC([O])CC#N + [H] | 449
- vinyl: C=CCC(O)CCC | C=CCC([O])CCC + [H] | 450
- acetoxy: CCCC(O)COC(C)=O | CCCC([O])COC(C)=O + [H] | 450
- hydroxymethyl: CCCC(O)CCO | CCCC([O])CCO + [H] | 445